**Reaction enthalpies from bond strengths (calculated, isolated molecules, 298.15 K, bond dissociation enthalpies in kcal/mol, machine-learned potential, ±0.7 kcal/mol)**

O=CN(Cc1ccncc1)Cc1cccs1 + ClCl (chlorine) -> Cl (hydrogen chloride) + O=CN(Cc1cccs1)C(Cl)c1ccncc1; broken H-C in O=CN(Cc1ccncc1)Cc1cccs1 86.6, Cl-Cl in ClCl (chlorine) 57.8; formed H-Cl in Cl (hydrogen chloride) 103.0, C-Cl in O=CN(Cc1cccs1)C(Cl)c1ccncc1 70.2; ΔH 144.4 - 173.2 = -28.8 kcal/mol